## Proton affinities (computed, isolated molecules, 298.15 K, from a machine-learned potential, ±3 kJ/mol)

### CC(=O)OCC(O)C(O)C1CO1

ion formed: atom, proton affinity (kJ/mol)
CC(=[OH+])OCC(O)C(O)C1CO1: O, 893.6
CC(=O)OCC([OH2+])C(O)C1CO1: O, 885.3
CC(=O)OCC(O)C([OH2+])C1CO1: O, 870.6
CC(=O)[OH+]CC(O)C(O)C1CO1: O, 809.2

### C=CN(P(C)CCO)C(C)(C(=O)O)n1cnc(Cl)n1

C=CN([PH+](C)CCO)C(C)(C(=O)O)n1cnc(Cl)n1: P, 956.5
C=CN(P(C)CCO)C(C)(C(=O)O)n1cnc(Cl)[nH+]1: N, 938.0
C=CN(P(C)CCO)C(C)(C(=O)O)n1c[nH+]c(Cl)n1: N, 907.1
C=C[NH+](P(C)CCO)C(C)(C(=O)O)n1cnc(Cl)n1: N, 905.7